# Enthalpies of homolysis, computed (gas phase, 298.15 K, some bonds left out, machine-learned potential, ±0.02 eV)

## N#Cn1c(NN)cc(F)c1CN

bond: radicals formed, enthalpy of homolysis (eV)
N-N: N#Cn1c([NH])cc(F)c1CN + [NH2], 1.825
C-N: [CH2]c1c(F)cc(NN)n1C#N + [NH2], 2.972
N-H: N#Cn1c([N]N)cc(F)c1CN + [H], 3.050
C-H: N#Cn1c(NN)cc(F)c1[CH]N + [H], 3.500
C-N: [C]#N + NCC1=C(F)C=C(NN)[N]1, 3.550
N-H: N#Cn1c(N[NH])cc(F)c1CN + [H], 3.570
C-N: N#Cn1[c]cc(F)c1CN + [NH]N, 3.970
C-C: N#Cn1[c]c(F)cc1NN + [CH2]N, 4.359
N-H: N#Cn1c(NN)cc(F)c1C[NH] + [H], 4.393
C-H: N#Cn1c(NN)[c]c(F)c1CN + [H], 5.281
C-F: N#Cn1c(CN)[c]cc1NN + [F], 5.516

## N#Cn1cc(Br)c(C(=O)Oc2nnon2)n1

C-Br: N#Cn1c[c]c(C(=O)Oc2nnon2)n1 + [Br], 3.718
C-N: [C]#N + O=C(Oc1nnon1)C1=N[N]C=C1Br, 4.614
C-O: N#Cn1cc(Br)c(C([O])=O)n1 + [c]1nnon1, 4.638
C-C: N#Cn1cc(Br)[c]n1 + O=[C]Oc1nnon1, 4.744
C-H: N#Cn1[c]c(Br)c(C(=O)Oc2nnon2)n1 + [H], 5.358

## N#Cn1cccn1

C-N: [C]#N + C1=C[N]N=C1, 4.865
C-H: N#Cn1cc[c]n1 + [H], 5.114
C-H: N#Cn1c[c]cn1 + [H], 5.260
C-H: N#Cn1[c]ccn1 + [H], 5.273

## N#Cn1ccnn1

C-N: [C]#N + C1=CN=N[N]1, 4.723
C-H: N#Cn1c[c]nn1 + [H], 5.246
C-H: N#Cn1[c]cnn1 + [H], 5.343

## N#Cn1cnc(F)c1

C-N: [C]#N + FC1=C[N]C=N1, 4.111
C-H: N#Cn1[c]nc(F)c1 + [H], 5.179
C-H: N#Cn1[c]c(F)nc1 + [H], 5.394
C-F: N#Cn1c[c]nc1 + [F], 5.592

## N#Cn1cncc1C(F)F

C-H: N#Cn1cncc1[C](F)F + [H], 4.142
C-N: [C]#N + FC(F)C1=CN=C[N]1, 4.393
C-F: N#Cn1cncc1[CH]F + [F], 4.576
C-C: N#Cn1[c]cnc1 + F[CH]F, 4.871
C-H: N#Cn1cn[c]c1C(F)F + [H], 5.137
C-H: N#Cn1[c]ncc1C(F)F + [H], 5.154

## N#Cn1cnnn1

C-N: [C]#N + C1=NN=N[N]1, 4.743
C-H: N#Cn1[c]nnn1 + [H], 5.326